Computed torsional energies (gas phase, the rest relaxed at each angle, atoms numbered as in the SMILES, hydrogens last, from a machine-learned potential, ±0.1 kcal/mol):

CCc1cccc(C)c1

C1-C2-C3-C4 angle (degrees)  torsional energy (kcal/mol)
-150                         0.9
-120                         0.3
-90                          0.0
-60                          0.3
-30                          0.9
0                            0.8
30                           0.9
60                           0.3
90                           0.0
120                          0.3
150                          0.9
180                          0.9

C/N=C/C[Si](C)(C)C

N2-C3-C4-Si5 angle (degrees)  torsional energy (kcal/mol)
-150                          2.4
-120                          0.5
-90                           0.0
-60                           0.9
-30                           0.9
0                             0.6
30                            0.9
60                            0.9
90                            0.0
120                           0.5
150                           2.4
180                           4.0

CC=C=CC[Si](C)(C)C

C3-C4-C5-Si6 angle (degrees)  torsional energy (kcal/mol)
-150                          1.9
-120                          0.3
-90                           0.1
-60                           1.0
-30                           1.3
0                             0.8
30                            1.3
60                            1.0
90                            0.1
120                           0.3
150                           1.9
180                           3.1